Geometry (computed, gas phase, Å, at the energy minimum)

47
C18H23N3O2S
N 0.29 0.88 -0.13
H 2.23 2.45 6.27
C -1.59 -0.85 -2.68
H -1.71 0.51 -0.57
C 1.01 1.52 4.74
N -0.46 -0.09 -2.11
H 0.27 1.15 5.44
C 0.05 -3.99 -3.65
H 2.16 -2.15 -2.69
C 1.73 2.73 5.34
C -1.42 3.10 2.30
C -1.10 2.49 1.10
H 0.72 -2.40 -1.71
H -1.61 2.76 0.19
H 1.55 -0.00 -1.74
H 1.41 -0.78 1.73
C 0.90 -0.42 -2.51
C -0.66 0.46 -0.88
H -1.40 -4.11 -4.92
H 2.47 3.12 4.65
H -0.58 -4.11 -2.76
H -2.42 0.86 -3.69
C 1.10 -1.93 -2.62
C 0.65 1.24 2.23
C -2.42 -2.74 -0.98
C -0.73 2.78 3.46
O 3.30 1.58 2.78
H 1.02 3.53 5.57
N 2.94 0.29 2.34
H -3.56 -0.49 -3.47
H -0.99 3.25 4.39
H 1.13 0.06 -3.46
H -2.75 -3.48 -0.30
H -3.15 0.54 -2.11
O -0.56 -4.56 -4.79
H 0.98 -4.54 -3.49
C -2.76 0.08 -3.01
C -2.03 -1.91 -1.77
C 1.69 0.20 2.10
H 1.73 0.72 4.58
C 0.38 -2.52 -3.84
C 0.32 1.85 3.44
H 4.25 1.50 2.87
H 1.01 -2.42 -4.73
H -2.21 3.84 2.34
S -1.09 -1.54 -4.29
C -0.08 1.53 1.06
SMILES: C#C[C@]1(C)S[C@H](CO)CCN1/C=N/c1cccc(CC)c1/C=N\O